# Computed heats of reaction (gas phase, 298.15 K, from a machine-learned potential, ±0.7 kcal/mol)

reaction,type,heat of reaction (kcal/mol),ΔG (kcal/mol)
O=c1cc(CCO)cc[nH]1 + O[N+](=O)[O-] → O=c1cc(CCO)c([N+](=O)[O-])c[nH]1 + O,nitration of the aromatic ring with nitric acid,-26.1,-24.4
O=c1cc(CCO)cc[nH]1 → C=Cc1cc[nH]c(=O)c1 + O,loss of water,7.1,-4.1